## Interaction energies of NC(N)C(=O)O and CN, H···N (computed, isolated molecules, molecules kept rigid in the shapes that they have in contact, zero with the same shapes far apart, ±0.1 kcal/mol)

distance (Å)	energy (kcal/mol)
1.30	-4.2
1.50	-12.7
1.70	-14.4
1.90	-13.5
2.10	-11.6
2.40	-8.6
2.70	-6.2
3.20	-3.5
3.70	-2.0
4.70	-0.8
5.70	-0.3
7.70	-0.1